**Bond lengths and angles (calculated, gas phase, atoms numbered as in the SMILES, hydrogens last)**

**C/N=C(\CCC(=O)O)c1ccc(C(F)(F)F)cc1**

bond: length (Å)
- C1-N2: 1.453
- N2=C3: 1.277
- C3-C4: 1.510
- C4-C5: 1.525
- C5-C6: 1.503
- C6=O7: 1.202
- C6-O8: 1.348
- C3-C9: 1.493
- C9:C10: 1.394
- C10:C11: 1.393
- C11:C12: 1.384
- C12-C13: 1.499
- C13-F14: 1.341
- C13-F15: 1.340
- C13-F16: 1.335
- C12:C17: 1.396
- C17:C18: 1.382
- C18:C9: 1.402

angle: value (degrees)
- C1-N2-C3: 119.6
- N2-C3-C4: 124.8
- N2-C3-C9: 117.0
- C4-C3-C9: 118.2
- C3-C4-C5: 110.7
- C4-C5-C6: 112.2
- C5-C6-O7: 125.7
- C5-C6-O8: 111.4
- O7-C6-O8: 122.9
- C3-C9-C10: 122.1
- C3-C9-C18: 119.3
- C10-C9-C18: 118.6
- C9-C10-C11: 120.9
- C10-C11-C12: 119.6

**CC(=O)[C@H]1CCC[C@](F)(SC#N)C1**

bond: length (Å)
- C1-C2: 1.505
- C2=O3: 1.211
- C2-C4: 1.521
- C4-C5: 1.523
- C5-C6: 1.525
- C6-C7: 1.527
- C7-C8: 1.520
- C8-F9: 1.382
- C8-S10: 1.842
- S10-C11: 1.687
- C11#N12: 1.162
- C8-C13: 1.513
- C13-C4: 1.532

angle: value (degrees)
- C1-C2-O3: 122.5
- C1-C2-C4: 116.3
- O3-C2-C4: 121.1
- C2-C4-C5: 112.6
- C2-C4-C13: 107.7
- C5-C4-C13: 109.9
- C4-C5-C6: 111.1
- C5-C6-C7: 111.7
- C6-C7-C8: 112.2
- C7-C8-F9: 108.8
- C7-C8-S10: 106.2
- C7-C8-C13: 112.4
- F9-C8-S10: 107.2
- F9-C8-C13: 108.0

**CC(=O)[C@H]1CCC[C@@](F)(SC#N)C1**

bond: length (Å)
- C1-C2: 1.506
- C2=O3: 1.211
- C2-C4: 1.519
- C4-C5: 1.536
- C5-C6: 1.524
- C6-C7: 1.526
- C7-C8: 1.515
- C8-F9: 1.387
- C8-S10: 1.831
- S10-C11: 1.689
- C11#N12: 1.162
- C8-C13: 1.518
- C13-C4: 1.525

angle: value (degrees)
- C1-C2-O3: 122.0
- C1-C2-C4: 116.7
- O3-C2-C4: 121.3
- C2-C4-C5: 109.3
- C2-C4-C13: 110.6
- C5-C4-C13: 110.4
- C4-C5-C6: 110.8
- C5-C6-C7: 111.2
- C6-C7-C8: 110.1
- C7-C8-F9: 108.2
- C7-C8-S10: 113.1
- C7-C8-C13: 113.0
- F9-C8-S10: 108.1
- F9-C8-C13: 108.4

**CCCOC(=O)/C=C/SC**

bond: length (Å)
- C1-C2: 1.522
- C2-C3: 1.514
- C3-O4: 1.440
- O4-C5: 1.347
- C5=O6: 1.209
- C5-C7: 1.472
- C7=C8: 1.341
- C8-S9: 1.723
- S9-C10: 1.794

angle: value (degrees)
- C1-C2-C3: 112.6
- C2-C3-O4: 111.3
- C3-O4-C5: 115.3
- O4-C5-O6: 123.8
- O4-C5-C7: 110.5
- O6-C5-C7: 125.7
- C5-C7-C8: 118.8
- C7-C8-S9: 128.4
- C8-S9-C10: 101.8

**CCCOC(=O)/C=C\SC**

bond: length (Å)
- C1-C2: 1.521
- C2-C3: 1.510
- C3-O4: 1.438
- O4-C5: 1.344
- C5=O6: 1.211
- C5-C7: 1.462
- C7=C8: 1.345
- C8-S9: 1.731
- S9-C10: 1.807

angle: value (degrees)
- C1-C2-C3: 112.9
- C2-C3-O4: 107.5
- C3-O4-C5: 114.8
- O4-C5-O6: 123.6
- O4-C5-C7: 111.9
- O6-C5-C7: 124.5
- C5-C7-C8: 121.5
- C7-C8-S9: 126.6
- C8-S9-C10: 98.1